## Calculated isomers (isolated molecules, 298.15 K, ±0.2 kcal/mol)

### C8H13FO2

isomer: enthalpy above the lowest of these (kcal/mol)
O=C(O)C[C@@H]1CC[C@@H](CF)C1: 0.0
O=C(O)C[C@@H]1CC[C@H](CF)C1: 0.1

### C6H8O3

CC(=O)O[C@@H]1C[C@H]1C=O: 0.0
CC(=O)O[C@@H]1C[C@@H]1C=O: 0.7

### C22H32NP

CP(C)[C@@H]1CCCC[C@]1(Cc1ccc2cccnc2c1)C(C)(C)C: 0.0
CP(C)[C@@H]1CCCC[C@@]1(Cc1ccc2cccnc2c1)C(C)(C)C: 5.1

### C11H20F2NO4P

C[C@@H](C[C@]1(C(=O)O)CCCO1)OC(F)(F)NP(C)C: 0.0
C[C@@H](C[C@@]1(C(=O)O)CCCO1)OC(F)(F)NP(C)C: 3.0